Computed bonds broken and formed (gas phase, 298.15 K, bond dissociation enthalpies in kcal/mol, machine-learned potential, ±0.5 kcal/mol)

CSCC=O + hydrogen chloride, Cl → CSCCl + formaldehyde, C=O; broken C-C in CSCC=O 76.2, Cl-H in hydrogen chloride, Cl 103.0; formed C-Cl in CSCCl 76.0, C-H in formaldehyde, C=O 88.1; ΔH 179.2 - 164.1 = 15.1 kcal/mol

CP(C)CCCCCl + chloromethane, CCl → CC(Cl)CCCP(C)C + hydrogen chloride, Cl; broken C-H in CP(C)CCCCCl 97.3, C-Cl in chloromethane, CCl 83.6; formed C-C in CC(Cl)CCCP(C)C 88.6, H-Cl in hydrogen chloride, Cl 103.0; ΔH 180.9 - 191.6 = -10.7 kcal/mol

NC1=CC1C1CC1 + hydrogen fluoride, F → fluorocyclopropane, FC1CC1 + NC1=CC1; broken C-C in NC1=CC1C1CC1 94.4, F-H in hydrogen fluoride, F 136.3; formed C-F in fluorocyclopropane, FC1CC1 119.8, C-H in NC1=CC1 95.0; ΔH 230.7 - 214.8 = 15.9 kcal/mol